Computed geometry (gas phase, Å, at the energy minimum):

CC[C@]1(C=O)C[C@H](C)NC[C@@H]1O[C@@H]1CC[C@H](OC(F)(F)F)C1, C15H24F3NO3:

46
CC[C@]1(C=O)C[C@H](C)NC[C@@H]1O[C@@H]1CC[C@H](OC(F)(F)F)C1 C15H24F3NO3
F -0.3770 -5.7813 -1.5892
H -0.5437 -2.4018 1.8752
C 0.9510 -3.5461 0.7479
C -1.6192 1.7018 1.5792
C -0.0200 -2.3701 0.9220
H 1.7279 2.5770 -0.8893
C 2.3297 -2.9131 0.5885
H -2.0085 1.2474 -1.0049
H -2.0969 0.7730 1.2695
C -1.4931 2.4695 -3.3632
H 0.1055 0.6600 -2.3725
H -1.0675 4.2971 0.7667
H 0.9137 -4.2659 1.5619
H -0.3799 2.3979 3.2309
H 1.1567 -0.7384 1.7389
H -1.6607 1.2813 3.6944
H -0.2298 3.5166 -1.9910
H -1.9087 1.4697 -3.5045
H 2.7650 -2.7770 1.5807
O 0.0081 -0.1052 0.1644
H -2.3239 3.1724 -3.3095
C 0.5125 1.2260 0.2499
H -2.3047 2.9651 -0.7569
C 1.2869 1.5875 -1.0180
C -0.9275 1.5074 2.9217
N 0.4680 1.5964 -2.2211
O 0.6798 -4.2570 -0.4896
H -0.7661 -2.3915 0.1303
H 2.9958 -3.5477 0.0098
C -1.5156 2.2135 -0.8651
H -2.4141 2.4473 1.6784
C -0.2482 3.5499 0.7881
C 0.8175 -1.0967 0.7585
C -0.1597 -5.2873 -0.3832
O 0.8657 3.8771 1.1200
H 2.1041 0.8829 -1.1601
H -0.2213 0.6792 2.8863
H 2.8813 -0.8674 0.0238
C -0.6615 2.5141 -2.0966
H -0.8808 2.7102 -4.2294
F 0.3260 -6.2714 0.3875
F -1.3421 -4.9464 0.1506
H 1.1726 1.3182 1.1180
H 1.7584 -1.6698 -1.0887
C -0.6955 2.1502 0.4299
C 2.0400 -1.5544 -0.0400

Rotational constants (GHz): 0.496, 0.128, 0.120

CC[C@]1(C=O)Cc2cnccc2[C@H]1NC, C12H16N2O:

31
CC[C@]1(C=O)Cc2cnccc2[C@H]1NC C12H16N2O
C -0.5437 -1.1153 -0.0991
H 2.5328 1.7733 -0.2617
H 0.6970 2.5189 3.3446
C 0.8071 -0.4545 -0.2582
H 1.7647 0.8327 1.9111
H 2.0305 -1.6982 -3.1426
H -0.5689 2.8067 2.1625
C 1.4688 1.9452 -0.5059
C 1.6508 -1.7875 -2.1274
H 0.0972 0.3819 2.1968
H 2.4446 -2.2034 -1.5069
H -0.1490 -3.2394 0.0581
C 0.5082 1.0058 0.1848
H 1.0893 3.2635 1.7979
H 1.5756 -0.9124 0.3689
N 1.3105 -0.4617 -1.6312
H -3.6818 0.1573 -0.0400
C -2.8708 -0.5611 -0.0381
C -0.9652 1.2314 -0.2077
C -1.5488 -0.1525 -0.1191
C 0.4705 2.5063 2.2800
O 1.1426 2.8437 -1.2426
H -1.4668 1.9450 0.4432
C 0.7312 1.1215 1.7015
H -2.5673 -3.7896 0.1718
H -1.0288 1.6346 -1.2203
C -2.2477 -2.7593 0.0828
H 0.8122 -2.4918 -2.1306
C -0.8894 -2.4528 0.0114
N -3.2242 -1.8489 0.0574
H 0.6187 -0.0396 -2.2412

Rotational constants (GHz): 0.885, 0.502, 0.393

CC[C@]1(C=O)S[C@H](C(=O)O)[C@H](Cl)[C@@H]2[C@H]1[C@@H](Br)S[C@]2(Br)S(N)(=O)=O, C11H14Br2ClNO5S3:

37
CC[C@]1(C=O)S[C@H](C(=O)O)[C@H](Cl)[C@@H]2[C@H]1[C@@H](Br)S[C@]2(Br)S(N)(=O)=O C11H14Br2ClNO5S3
C -1.6536 0.2063 -2.8921
S -1.6492 -1.6236 -0.2201
H -2.4975 0.2072 -2.2043
C 2.1213 -0.4919 -0.5616
C 1.2134 1.8295 0.3037
H -1.0537 1.0948 -2.6944
C -1.3136 -2.0575 2.4430
O 2.3076 3.8320 1.5495
H 0.7560 0.4806 -1.8039
O 1.1848 -3.1518 -0.5917
H -0.8007 1.2214 -0.1944
O -0.5121 -2.0011 3.5190
H 2.2524 -1.3762 0.0464
Br 1.0379 3.0544 -1.2435
N -0.1602 3.7130 1.6659
H -2.0430 0.2963 -3.9043
Br 3.1423 -0.8841 -2.1824
C 0.6716 -0.1674 -0.9316
S 1.2416 2.9172 1.7705
O 1.2103 2.0737 2.9177
C -0.6221 -1.4452 1.2454
H 0.2960 -2.0201 1.0847
O -2.4102 -2.5406 2.4409
Cl -1.6369 0.8467 2.2566
H -0.1704 -3.4240 -2.0525
C -0.8378 -1.0737 -2.7669
H 0.5661 0.0693 2.2116
H -1.4622 -1.9284 -3.0390
C -0.2448 -1.3354 -1.3771
H -0.0014 -1.0545 -3.4711
S 2.7856 0.9558 0.2968
C 0.1097 0.7519 0.1743
C 0.3360 -2.7415 -1.3490
H -0.8474 3.4372 2.3491
H -0.0715 4.6947 1.4619
H -1.0049 -2.3808 4.2578
C -0.2394 0.0158 1.4851

Rotational constants (GHz): 0.165, 0.156, 0.108